Geometry of COc1ncon1, C3H4N2O2 (calculated, gas phase, Å, at the energy minimum)

11
C3H4N2O2
C 1.603 1.190 -0.223
O 0.438 1.037 0.594
C -0.322 0.007 0.272
N -1.469 -0.244 0.981
C -1.905 -1.295 0.373
O -1.149 -1.719 -0.635
N -0.063 -0.826 -0.704
H 1.316 1.322 -1.264
H 2.242 0.314 -0.134
H 2.106 2.073 0.151
H -2.797 -1.858 0.588

Rotational constants (GHz): 8.136, 2.225, 1.767